# Bonds broken and formed (calculated, gas phase, 298.15 K, bond dissociation enthalpies in kJ/mol, ±3 kJ/mol)

CC(=O)OCC(=O)c1cccc(C#N)c1 + S → CC(=O)OCS + N#Cc1cccc(C=O)c1; broken C-C in CC(=O)OCC(=O)c1cccc(C#N)c1 345.2, S-H in S 380.5; formed C-S in CC(=O)OCS 311.9, C-H in N#Cc1cccc(C=O)c1 382.6; ΔH 725.7 - 694.5 = 31.2 kJ/mol

CC(=O)OCC(=O)c1cccc(C(=O)O)c1 + Cl → CC(=O)OC(Cl)C(=O)c1cccc(C(=O)O)c1 + [H][H]; broken C-H in CC(=O)OCC(=O)c1cccc(C(=O)O)c1 377.5, Cl-H in Cl 431.1; formed C-Cl in CC(=O)OC(Cl)C(=O)c1cccc(C(=O)O)c1 298.7, H-H in [H][H] 435.4; ΔH 808.6 - 734.1 = 74.5 kJ/mol

CC(=O)OCC(=O)c1cccc(C(F)(F)F)c1 + S → FC(F)(F)c1cccc(S)c1 + CC(=O)OCC=O; broken C-C in CC(=O)OCC(=O)c1cccc(C(F)(F)F)c1 411.1, S-H in S 380.5; formed C-S in FC(F)(F)c1cccc(S)c1 367.5, C-H in CC(=O)OCC=O 374.7; ΔH 791.6 - 742.2 = 49.4 kJ/mol